# Bond dissociation enthalpies, computed (gas phase, 298.15 K, machine-learned potential, ±2 kJ/mol)

## OCNc1ccccc1

bond  radicals formed                          bond dissociation enthalpy (kJ/mol)
C-O   hydroxyl radical, [OH] + [CH2]Nc1ccccc1  376.3
C-N   [CH2]O + [NH]c1ccccc1                    312.5
C-N   [NH]CO + phenyl radical, [c]1ccccc1      422.3
O-H   [O]CNc1ccccc1 + hydrogen atom, [H]       445.8
C-H   O[CH]Nc1ccccc1 + hydrogen atom, [H]      393.1
N-H   OC[N]c1ccccc1 + hydrogen atom, [H]       375.3
C-H   OCNc1[c]cccc1 + hydrogen atom, [H]       473.8
C-H   OCNc1c[c]ccc1 + hydrogen atom, [H]       470.5
C-H   OCNc1cc[c]cc1 + hydrogen atom, [H]       476.1

## NC(=O)CC(=O)CCO

bond  radicals formed                              bond dissociation enthalpy (kJ/mol)
C-N   amino radical, [NH2] + O=[C]CC(=O)CCO        423.0
C-C   N[C]=O + [CH2]C(=O)CCO                       343.8
C-C   [CH2]C(N)=O + O=[C]CCO                       344.6
C-C   NC(=O)C[C]=O + [CH2]CO                       367.0
C-C   [CH2]C(=O)CC(N)=O + [CH2]O                   346.8
C-O   [CH2]CC(=O)CC(N)=O + hydroxyl radical, [OH]  401.4
N-H   [NH]C(=O)CC(=O)CCO + hydrogen atom, [H]      478.9
C-H   NC(=O)[CH]C(=O)CCO + hydrogen atom, [H]      390.7
C-H   NC(=O)CC(=O)[CH]CO + hydrogen atom, [H]      392.3
C-H   NC(=O)CC(=O)C[CH]O + hydrogen atom, [H]      390.1
O-H   NC(=O)CC(=O)CC[O] + hydrogen atom, [H]       450.4

## CN=C(CC#N)C(N)=O

bond  radicals formed                            bond dissociation enthalpy (kJ/mol)
C-N   methyl radical, [CH3] + [N]=C(CC#N)C(N)=O  322.2
C-C   CN=[C]C(N)=O + [CH2]C#N                    351.2
C-C   [CH2]C(=NC)C(N)=O + [C]#N                  450.5
C-C   CN=[C]CC#N + N[C]=O                        367.5
C-N   CN=C([C]=O)CC#N + amino radical, [NH2]     435.1
C-H   [CH2]N=C(CC#N)C(N)=O + hydrogen atom, [H]  359.4
C-H   CN=C([CH]C#N)C(N)=O + hydrogen atom, [H]   362.3
N-H   CN=C(CC#N)C([NH])=O + hydrogen atom, [H]   489.0

## [C-]#[N+]CCC#N

bond  radicals formed                         bond dissociation enthalpy (kJ/mol)
C-C   [C-]#[N+][CH2] + [CH2]C#N               316.0
C-C   [C-]#[N+]C[CH2] + [C]#N                 499.8
C-H   [C-]#[N+][CH]CC#N + hydrogen atom, [H]  396.1
C-H   [C-]#[N+]C[CH]C#N + hydrogen atom, [H]  397.3

## C#Cc1ccncc1F

bond  radicals formed                      bond dissociation enthalpy (kJ/mol)
C-C   [C]#C + Fc1[c]ccnc1                  584.8
C-F   C#Cc1[c]cncc1 + fluorine atom, [F]   525.1
C-H   [C]#Cc1ccncc1F + hydrogen atom, [H]  561.2
C-H   C#Cc1[c]cncc1F + hydrogen atom, [H]  478.7
C-H   C#Cc1c[c]ncc1F + hydrogen atom, [H]  455.0
C-H   C#Cc1ccn[c]c1F + hydrogen atom, [H]  453.5

## CC(F)CCC1CC1

bond  radicals formed                        bond dissociation enthalpy (kJ/mol)
C-C   methyl radical, [CH3] + F[CH]CCC1CC1   386.6
C-F   C[CH]CCC1CC1 + fluorine atom, [F]      482.5
C-C   C[CH]F + [CH2]CC1CC1                   381.8
C-C   [CH2]C(C)F + [CH2]C1CC1                367.4
C-C   [CH2]CC(C)F + [CH]1CC1                 411.7
C-H   [CH2]C(F)CCC1CC1 + hydrogen atom, [H]  430.8
C-H   C[C](F)CCC1CC1 + hydrogen atom, [H]    411.4
C-H   CC(F)[CH]CC1CC1 + hydrogen atom, [H]   418.8
C-H   CC(F)C[CH]C1CC1 + hydrogen atom, [H]   407.7
C-H   CC(F)CC[C]1CC1 + hydrogen atom, [H]    443.6
C-H   CC(F)CCC1[CH]C1 + hydrogen atom, [H]   455.0